## Conformers of C=C[C@H]1CCCCC[C@H]1O[C@H]1CCC[C@H]1N (calculated, isolated molecules, atoms numbered as in the SMILES, hydrogens last, machine-learned potential, ±0.4 kJ/mol)

{"conformer": "1", "shape": "C1-C2-C3-C4 128°; C8-C9-O10-C11 -70°; C9-O10-C11-C12 174°; C14-C15-N16-H40 50°", "energy_above_the_lowest_kj_per_mol": 0.00}
{"conformer": "2", "shape": "C1-C2-C3-C4 5°; C8-C9-O10-C11 -163°; C9-O10-C11-C12 63°; C14-C15-N16-H40 166°", "energy_above_the_lowest_kj_per_mol": 1.49}
{"conformer": "3", "shape": "C1-C2-C3-C4 126°; C8-C9-O10-C11 -74°; C9-O10-C11-C12 168°; C14-C15-N16-H40 50°", "energy_above_the_lowest_kj_per_mol": 2.31}
{"conformer": "4", "shape": "C1-C2-C3-C4 119°; C8-C9-O10-C11 -79°; C9-O10-C11-C12 93°; C14-C15-N16-H40 47°", "energy_above_the_lowest_kj_per_mol": 4.32}
{"conformer": "5", "shape": "C1-C2-C3-C4 4°; C8-C9-O10-C11 -96°; C9-O10-C11-C12 70°; C14-C15-N16-H40 168°", "energy_above_the_lowest_kj_per_mol": 5.55}